Calculated positions (Å), a relaxed molecule. Atoms in the order of the SMILES, hydrogens last

CC(=O)CCN(C=O)CP(C)C

28
CC(=O)CCN(C=O)CP(C)C
C 2.368 -0.423 -2.109
C 0.874 -0.539 -1.986
O 0.317 -1.608 -1.850
C 0.098 0.761 -2.081
C -1.357 0.670 -1.638
N -1.551 0.753 -0.204
C -2.079 1.862 0.362
O -2.241 2.025 1.558
C -1.165 -0.360 0.647
P 0.590 -0.257 1.262
C 0.328 0.528 2.898
C 0.762 -2.011 1.774
H 2.812 -1.407 -2.215
H 2.745 0.056 -1.205
H 2.635 0.209 -2.956
H 0.628 1.536 -1.526
H 0.135 1.053 -3.136
H -1.918 1.491 -2.085
H -1.785 -0.266 -2.001
H -2.362 2.622 -0.381
H -1.256 -1.277 0.065
H -1.849 -0.394 1.495
H -0.423 -0.005 3.483
H 1.271 0.536 3.443
H -0.009 1.553 2.759
H 1.679 -2.130 2.350
H 0.827 -2.641 0.888
H -0.080 -2.338 2.387